Calculated geometry of COc1ccc(/C=C\Cc2ccc(C)cc2)cc1, C17H18O (gas phase, Å, at the energy minimum)

36
C17H18O
H -1.30 -1.21 -2.24
H -1.97 -2.63 -5.46
C 1.41 -0.29 -4.07
C 0.25 -0.71 3.12
H 0.85 -1.59 3.32
H -3.47 1.78 4.05
H -0.09 0.01 -0.53
H -1.87 2.42 2.41
C -2.91 0.93 4.45
C 0.18 -0.89 -3.77
C -0.89 -0.46 3.86
C 2.47 1.00 0.54
C -1.67 -2.15 -4.53
C -1.68 0.67 3.62
C 0.65 0.17 2.10
C 1.88 -0.16 1.28
H 1.80 -0.37 -5.07
C -1.27 1.54 2.62
H 2.92 2.10 -1.16
C 2.36 1.26 -0.77
H 0.17 1.99 1.09
H -2.41 -1.41 -4.24
H -3.57 0.06 4.45
C -0.35 -0.78 -2.49
H -1.18 -1.16 4.64
C 0.36 -0.09 -1.51
C -0.13 1.30 1.87
O -0.42 -1.54 -4.80
H 2.64 -0.56 1.95
H 3.08 1.68 1.13
H 3.04 0.87 -3.33
H -1.58 -2.90 -3.75
H 1.64 -0.96 0.58
H -2.65 1.15 5.48
C 1.59 0.50 -1.78
C 2.09 0.40 -3.08

Rotational constants (GHz): 0.715, 0.193, 0.165